Conformers (calculated, gas phase, atoms numbered as in the SMILES, hydrogens last, ±0.004 eV)

CO[C@@H]1CCN(C#N)C[C@H]1N(C)C

conformer: shape, energy above the lowest (eV)
- 1: C1-O2-C3-C4 -77°; C9-C10-N11-C12 -146°, 0.000
- 2: C1-O2-C3-C4 -78°; C9-C10-N11-C12 -59°, 0.001
- 3: C1-O2-C3-C4 -72°; C9-C10-N11-C12 -36°, 0.002
- 4: C1-O2-C3-C4 -154°; C9-C10-N11-C12 -59°, 0.012
- 5: C1-O2-C3-C4 -148°; C9-C10-N11-C12 51°, 0.055

C=CCC#CNC(C)=O

- 1: C1-C2-C3-C4 0°; C5-N6-C7-C8 1°, 0.000
- 2: C1-C2-C3-C4 1°; C5-N6-C7-C8 0°, 0.000
- 3: C1-C2-C3-C4 -1°; C5-N6-C7-C8 0°, 0.001
- 4: C1-C2-C3-C4 122°; C5-N6-C7-C8 -1°, 0.022
- 5: C1-C2-C3-C4 -121°; C5-N6-C7-C8 1°, 0.025